Isomers, computed (isolated molecules, 298.15 K)

C12H12O2 (±0.2 kcal/mol)

isomer: relative enthalpy (kcal/mol)
- CC(=O)O/C=C\C=C\c1ccccc1: 0.0
- CC(=O)O/C=C/C=C/c1ccccc1: 0.3
- CC(=O)O/C=C\C=C/c1ccccc1: 2.4
- CC(=O)O/C=C/C=C\c1ccccc1: 2.5

C10H8ClN (±0.5 kcal/mol)

- Cc1ccc2ccc(Cl)cc2n1: 0.0
- C=Cc1cccc2cc(Cl)[nH]c12: 18.3
- N#C/C=C/c1cccc(CCl)c1: 23.7
- N#CC/C=C/c1ccc(Cl)cc1: 24.5
- N#C/C=C\Cc1ccc(Cl)cc1: 25.3
- C#CCC(=N)c1ccc(Cl)cc1: 56.5
- C#CC/N=C/c1ccc(Cl)cc1: 62.7
- C#C[C@H]1CN1c1ccc(Cl)cc1: 79.3